Calculated bond dissociation enthalpy by substituent (isolated molecules, 298.15 K, from a machine-learned potential, ±0.5 kcal/mol)

substituent: molecule, product, bond dissociation enthalpy (kcal/mol)
ethynyl: C#CC(O)C(=O)Cc1ccc(F)cc1, C#C[C](O)C(=O)Cc1ccc(F)cc1 + [H], 72.6
cyclopropyl: O=C(Cc1ccc(F)cc1)C(O)C1CC1, O=C(Cc1ccc(F)cc1)[C](O)C1CC1 + [H], 75.8
carboxy: O=C(O)C(O)C(=O)Cc1ccc(F)cc1, O=C(O)[C](O)C(=O)Cc1ccc(F)cc1 + [H], 77.6
2-oxopropyl: CC(=O)CC(O)C(=O)Cc1ccc(F)cc1, CC(=O)C[C](O)C(=O)Cc1ccc(F)cc1 + [H], 79.6
H: O=C(CO)Cc1ccc(F)cc1, O=C([CH]O)Cc1ccc(F)cc1 + [H], 80.5
acetoxy: CC(=O)OC(O)C(=O)Cc1ccc(F)cc1, CC(=O)O[C](O)C(=O)Cc1ccc(F)cc1 + [H], 85.0